Conformers, computed (isolated molecules, atoms numbered as in the SMILES, hydrogens last, from a machine-learned potential, ±0.1 kcal/mol):

CS[C@@H]1CC[C@H]1C(N)=O:

conformer: shape | ΔE (kcal/mol)
1: C1-S2-C3-C4 54°; C5-C6-C7-N8 165°; C6-C7-N8-H19 -171° | 0.00
2: C1-S2-C3-C4 -85°; C5-C6-C7-N8 162°; C6-C7-N8-H19 -175° | 0.36
3: C1-S2-C3-C4 -76°; C5-C6-C7-N8 -147°; C6-C7-N8-H19 -12° | 1.21

CS[C@@H]1CC[C@@H]1C1CC1:

1: C1-S2-C3-C4 -179°; C5-C6-C7-C8 160° | 0.00
2: C1-S2-C3-C4 -73°; C5-C6-C7-C8 164° | 0.21
3: C1-S2-C3-C4 177°; C5-C6-C7-C8 36° | 0.88
4: C1-S2-C3-C4 -76°; C5-C6-C7-C8 -22° | 1.10
5: C1-S2-C3-C4 45°; C5-C6-C7-C8 67° | 3.00

CS[C@@H]1CC[C@H]1C1CC1:

1: C1-S2-C3-C4 -173°; C5-C6-C7-C8 -88° | 0.00
2: C1-S2-C3-C4 -72°; C5-C6-C7-C8 -165° | 0.29
3: C1-S2-C3-C4 54°; C5-C6-C7-C8 -167° | 0.41
4: C1-S2-C3-C4 -71°; C5-C6-C7-C8 141° | 0.67
5: C1-S2-C3-C4 -177°; C5-C6-C7-C8 -31° | 0.75

CS[C@@H]1CC[C@H]1CC(=O)O:

1: C1-S2-C3-C4 66°; C5-C6-C7-C8 -177°; C6-C7-C8-O9 39°; C7-C8-O10-H22 -179° | 0.00
2: C1-S2-C3-C4 53°; C5-C6-C7-C8 -74°; C6-C7-C8-O9 -9°; C7-C8-O10-H22 179° | 0.00
3: C1-S2-C3-C4 -75°; C5-C6-C7-C8 -71°; C6-C7-C8-O9 -4°; C7-C8-O10-H22 179° | 0.26
4: C1-S2-C3-C4 -77°; C5-C6-C7-C8 52°; C6-C7-C8-O9 5°; C7-C8-O10-H22 -179° | 0.75

CS[C@@H]1CC[C@H]1Cc1ccccc1:

1: C1-S2-C3-C4 -77°; C5-C6-C7-C8 58°; C6-C7-C8-C9 87° | 0.00
2: C1-S2-C3-C4 -75°; C5-C6-C7-C8 57°; C6-C7-C8-C9 89° | 0.01
3: C1-S2-C3-C4 58°; C5-C6-C7-C8 55°; C6-C7-C8-C9 88° | 0.13
4: C1-S2-C3-C4 54°; C5-C6-C7-C8 -71°; C6-C7-C8-C9 92° | 0.30
5: C1-S2-C3-C4 -74°; C5-C6-C7-C8 -69°; C6-C7-C8-C9 95° | 0.37

CS[C@@H]1CC[C@@H]1N(C)C:

1: C1-S2-C3-C4 -77°; C5-C6-N7-C8 61° | 0.00
2: C1-S2-C3-C4 49°; C5-C6-N7-C8 -177° | 0.85
3: C1-S2-C3-C4 172°; C5-C6-N7-C8 172° | 1.61
4: C1-S2-C3-C4 46°; C5-C6-N7-C8 -178° | 2.67